Calculated positions (Å) and forces (eV/Å, ±0.009), distorted molecules. Atoms in the order of the SMILES, hydrogens last

## CC(=O)N[C@H]1C=C1Cc1ccccc1

Energy above the relaxed shape: 5.469 eV

atom x y z Fx Fy Fz
C1 1.660 3.544 -1.560 2.564 6.345 -3.580
C2 1.093 2.424 -0.891 3.179 4.337 -2.136
O3 0.572 1.695 -1.589 -5.804 -7.184 -5.004
N4 1.378 2.270 0.302 -1.123 -4.713 8.141
C5 0.999 1.096 1.172 -2.002 -0.003 -1.305
C6 0.152 1.189 2.390 -2.746 1.274 -1.282
C7 -0.509 0.746 1.256 4.151 2.134 4.029
C8 -1.603 0.091 0.564 -1.175 4.284 -1.091
C9 -1.125 -1.219 0.263 0.350 -4.216 -2.529
C10 -0.282 -1.683 -0.877 -3.019 4.111 4.242
C11 -0.035 -2.962 -1.132 3.202 -0.829 -5.722
C12 -0.567 -4.051 -0.513 -3.242 8.867 6.017
C13 -1.251 -3.617 0.777 0.053 -0.382 -4.847
C14 -1.666 -2.246 0.946 -1.056 -4.021 3.835
H15 0.874 4.137 -2.211 1.293 -1.549 1.239
H16 2.551 3.343 -2.336 -2.143 -0.285 1.763
H17 2.101 4.380 -0.950 -0.377 -0.851 -0.033
H18 2.014 2.747 0.794 2.642 2.964 1.308
H19 1.655 0.256 1.201 0.990 -0.163 -0.664
H20 0.041 1.779 3.385 0.279 -1.498 -1.902
H21 -2.484 0.224 1.260 0.648 -0.917 -1.047
H22 -1.810 0.722 -0.403 0.285 -1.128 1.602
H23 -0.054 -0.765 -1.313 1.570 0.627 -2.066
H24 0.648 -3.045 -2.152 -1.676 -0.339 2.625
H25 -0.236 -4.924 -0.585 2.247 -7.394 -1.095
H26 -1.770 -4.463 1.164 -0.339 -0.049 1.287
H27 -2.385 -2.179 1.862 1.249 0.580 -1.785

## COC[C@H](F)CCO

Energy above the relaxed shape: 6.632 eV

atom x y z Fx Fy Fz
C1 0.611 -2.204 -0.032 -3.232 1.619 -0.285
O2 0.593 -0.979 0.709 6.058 -2.592 -2.355
C3 -0.523 -0.648 1.284 -1.941 0.234 1.753
C4 -1.086 0.309 0.357 -9.742 1.318 -2.618
F5 -1.695 -0.363 -1.082 1.683 0.432 3.007
C6 -0.678 1.610 -0.183 10.284 -2.186 3.861
C7 0.803 1.647 -0.995 -4.219 -15.209 7.929
O8 1.866 1.326 -0.073 -1.091 0.067 -0.806
H9 0.241 -2.119 -1.060 -0.741 0.459 0.319
H10 1.559 -2.468 -0.204 3.704 -1.201 0.331
H11 0.003 -2.890 0.525 0.040 -0.814 0.057
H12 -0.255 -0.076 2.170 -0.300 0.299 0.422
H13 -1.013 -1.588 1.649 -0.812 1.210 -0.596
H14 -2.407 0.779 0.704 3.630 -1.863 -0.267
H15 -1.237 1.798 -0.889 -6.380 2.738 -6.064
H16 -0.475 2.230 0.647 -0.535 1.366 0.639
H17 1.031 2.284 -1.549 3.016 10.850 -7.941
H18 0.744 0.604 -1.827 -0.119 2.881 2.151
H19 1.588 0.415 0.139 0.695 0.390 0.466

## CC(C)(C)C/C=C/C=[N+]=[N-]

Energy above the relaxed shape: 1.258 eV

atom x y z Fx Fy Fz
C1 1.640 -1.265 -0.638 1.449 -0.929 2.211
C2 1.010 0.085 -0.923 -1.488 -0.785 -0.076
C3 -0.254 -0.144 -1.833 0.827 -1.430 3.089
C4 1.961 0.966 -1.689 2.301 -3.387 0.131
C5 0.619 0.738 0.437 -2.366 0.049 -1.013
C6 -0.373 -0.084 1.334 3.463 1.745 -2.533
C7 -1.585 0.297 1.558 -2.915 0.853 1.037
C8 -2.541 -0.401 2.447 6.459 -2.265 -1.604
N9 -3.661 0.030 2.621 -4.783 1.795 1.307
N10 -4.687 0.471 2.848 -0.660 0.183 -0.101
H11 0.986 -2.023 -0.108 0.298 1.044 -0.730
H12 1.982 -1.736 -1.552 0.242 -0.094 -0.112
H13 2.557 -1.171 0.119 -1.616 -0.019 -1.734
H14 -0.754 0.754 -1.983 -0.856 1.616 -0.552
H15 -0.903 -0.794 -1.226 -0.150 0.163 -0.399
H16 -0.038 -0.662 -2.728 0.432 -0.313 -1.034
H17 1.559 1.868 -1.910 -1.382 2.837 -0.684
H18 2.180 0.418 -2.695 0.231 1.079 1.832
H19 2.840 1.137 -1.008 -0.279 -0.205 -1.196
H20 0.112 1.701 0.140 0.600 -0.603 0.691
H21 1.527 0.911 0.975 0.544 0.357 0.451
H22 0.097 -0.916 1.720 0.419 -1.935 1.045
H23 -1.905 1.249 1.138 -0.208 -0.199 0.002
H24 -2.205 -1.344 2.891 -0.562 0.442 -0.027

## ClC[C@H]1C[C@@H]2CCC[C@H]1C2

Energy above the relaxed shape: 0.538 eV

atom x y z Fx Fy Fz
Cl1 2.851 0.445 2.457 0.068 -0.089 -0.017
C2 1.977 -0.809 1.535 0.301 -0.956 -0.189
C3 1.166 -0.207 0.415 -0.020 0.750 -0.205
C4 0.509 -1.281 -0.464 1.782 -1.683 -0.307
C5 -0.946 -0.988 -0.492 -1.950 -1.491 1.610
C6 -1.360 -0.015 -1.564 -1.216 0.543 -0.210
C7 -0.480 1.234 -1.538 -1.939 1.437 1.218
C8 -0.318 1.799 -0.068 -1.873 -0.981 -0.983
C9 -0.034 0.656 0.900 0.534 -0.341 1.005
C10 -1.170 -0.388 0.955 -1.296 3.426 -3.875
H11 1.322 -1.327 2.242 0.212 0.039 -0.046
H12 2.731 -1.543 1.133 -0.687 0.821 0.480
H13 1.852 0.392 -0.179 0.058 0.191 -0.049
H14 0.948 -1.319 -1.485 -0.162 0.019 0.602
H15 0.715 -2.299 -0.002 -0.354 1.015 -0.533
H16 -1.538 -1.930 -0.557 0.327 0.569 -0.286
H17 -2.453 0.241 -1.394 1.195 -0.112 -0.210
H18 -1.308 -0.460 -2.573 0.029 -0.023 0.416
H19 0.474 0.980 -1.889 1.406 -0.203 -0.788
H20 -0.948 2.019 -2.186 0.676 -0.603 0.424
H21 0.444 2.546 -0.032 0.558 0.448 0.028
H22 -1.292 2.273 0.212 0.715 -0.222 -0.095
H23 0.172 1.059 1.893 0.073 0.100 -0.031
H24 -2.188 0.137 1.002 1.280 -0.862 0.188
H25 -1.061 -1.074 1.705 0.282 -1.793 1.852